## Computed bond dissociation enthalpy by substituent (isolated molecules, 298.15 K, ±2 kJ/mol)

substituent	molecule	product	bond dissociation enthalpy (kJ/mol)
dimethylamino	CC(=O)CNC(=O)NCN(C)C	CC(=O)CNC(=O)[N]CN(C)C + [H]	443.6
carbamoyl	CC(=O)CNC(=O)NCC(N)=O	CC(=O)CNC(=O)[N]CC(N)=O + [H]	432.0
amino	CC(=O)CNC(=O)NCN	CC(=O)CNC(=O)[N]CN + [H]	426.9
bromo	CC(=O)CNC(=O)NCBr	CC(=O)CNC(=O)[N]CBr + [H]	437.2
methyl	CCNC(=O)NCC(C)=O	CC[N]C(=O)NCC(C)=O + [H]	425.8
methoxycarbonyl	COC(=O)CNC(=O)NCC(C)=O	COC(=O)C[N]C(=O)NCC(C)=O + [H]	438.2
aminomethyl	CC(=O)CNC(=O)NCCN	CC(=O)CNC(=O)[N]CCN + [H]	432.3
H	CNC(=O)NCC(C)=O	C[N]C(=O)NCC(C)=O + [H]	426.0
ethyl	CCCNC(=O)NCC(C)=O	CCC[N]C(=O)NCC(C)=O + [H]	426.2
formyl	CC(=O)CNC(=O)NCC=O	CC(=O)CNC(=O)[N]CC=O + [H]	437.9
isopropyl	CC(=O)CNC(=O)NCC(C)C	CC(=O)CNC(=O)[N]CC(C)C + [H]	428.9
methoxy	COCNC(=O)NCC(C)=O	COC[N]C(=O)NCC(C)=O + [H]	434.2